Heats of reaction (calculated, isolated molecules, 298.15 K, from a machine-learned potential, ±0.03 eV)

reaction: type | ΔH (eV) | ΔG (eV)
NC(=O)C(=O)C(=O)CO + O = NC(=O)C(O)(O)C(=O)CO: hydration of the carbonyl group | -0.674 | -0.107
NC(=O)C(=O)C(=O)CO + C#N = N#CC(O)(CO)C(=O)C(N)=O: addition of hydrogen cyanide to the carbonyl group | -0.710 | -0.207
NC(=O)C(=O)C=O + OO = NC(=O)C(=O)C(=O)O + O: oxidation of the C(=O)-H group with hydrogen peroxide | -3.771 | -3.667
NC(=O)C(=O)C=O + NO = NC(=O)C(C=O)=NO + O: oxime formation | -1.108 | -0.953